**Effects of one substituent (computed, isolated molecules, 298.15 K, ±0.02 eV)**

Bond dissociation enthalpy

| substituent | molecule | product | bond dissociation enthalpy (eV) |
| --- | --- | --- | --- |
| isopropenyl | C=C(C)C1C=C1C1CC1 | C=C(C)C1[C]=C1C1CC1 + [H] | 4.586 |
| dihydroxyboryl | OB(O)C1C=C1C1CC1 | OB(O)C1[C]=C1C1CC1 + [H] | 4.625 |
| H | C1=C(C2CC2)C1 | [C]1=C(C2CC2)C1 + [H] | 4.683 |
| cyanomethyl | N#CCC1C=C1C1CC1 | N#CCC1[C]=C1C1CC1 + [H] | 4.751 |
| bromo | BrC1C=C1C1CC1 | BrC1[C]=C1C1CC1 + [H] | 4.801 |

| substituent | molecule | product | bond dissociation enthalpy (eV) |
| --- | --- | --- | --- |
| benzyl | Nc1ccc(NC(=O)NCc2ccccc2)cc1 | [NH]c1ccc(N)cc1 + O=[C]NCc1ccccc1 | 3.345 |
| H | NC(=O)Nc1ccc(N)cc1 | N[C]=O + [NH]c1ccc(N)cc1 | 3.372 |
| methoxy | CONC(=O)Nc1ccc(N)cc1 | CON[C]=O + [NH]c1ccc(N)cc1 | 3.488 |
| phenoxy | Nc1ccc(NC(=O)NOc2ccccc2)cc1 | [NH]c1ccc(N)cc1 + O=[C]NOc1ccccc1 | 3.546 |
| nitro | Nc1ccc(NC(=O)N[N+](=O)[O-])cc1 | [NH]c1ccc(N)cc1 + O=[C]N[N+](=O)[O-] | 3.660 |

Deprotonation enthalpy

| substituent | molecule | product | deprotonation enthalpy (eV) |
| --- | --- | --- | --- |
| cyano | N#CCNCCN | N#CC[N-]CCN | 16.033 |
| hydroxy | NCCNCO | NCC[N-]CO | 16.390 |
| aminomethyl | NCCNCCN | NCC[N-]CCN | 16.516 |
| vinyl | C=CCNCCN | C=CC[N-]CCN | 16.535 |
| methyl | CCNCCN | CC[N-]CCN | 16.694 |